Electron affinities of radicals (calculated, gas phase, 298.15 K, from a machine-learned potential, ±2 kJ/mol)

radical                          anion                             electron affinity (kJ/mol)
CSC1C[CH]C(=O)C(O)C1             CSC1C[CH-]C(=O)C(O)C1             207
CSC1CCC(=O)[C](O)C1              CSC1CCC(=O)[C-](O)C1              142
CSC1CCC(=O)C([O])C1              CSC1CCC(=O)C([O-])C1              249
CSC1C[CH]C(=O)C(OC(C)=O)C1       CSC1C[CH-]C(=O)C(OC(C)=O)C1       193
CSC1CCC(=O)[C](OC(C)=O)C1        CSC1CCC(=O)[C-](OC(C)=O)C1        188
[CH2]C(=O)OC1CC(SC)CCC1=O        [CH2-]C(=O)OC1CC(SC)CCC1=O        202
CSC1C[CH]C(=O)C([N+](=O)[O-])C1  CSC1C[CH-]C(=O)C([N+](=O)[O-])C1  240
CSC1C[CH]C(=O)CC1                CSC1C[CH-]C(=O)CC1                174
CS[C]1CCCCC1=O                   CS[C-]1CCCCC1=O                   164
CSC1CCC[CH]C1=O                  CSC1CCC[CH-]C1=O                  173
N#C[C]1CC(C(F)(F)F)CCC1=O        N#C[C-]1CC(C(F)(F)F)CCC1=O        284
N#CC1CC(C(F)(F)F)C[CH]C1=O       N#CC1CC(C(F)(F)F)C[CH-]C1=O       247
N#C[C]1CC(C2CC2)CCC1=O           N#C[C-]1CC(C2CC2)CCC1=O           252
N#CC1CC(C2CC2)C[CH]C1=O          N#CC1CC(C2CC2)C[CH-]C1=O          214
N#C[C]1CC(CN)CCC1=O              N#C[C-]1CC(CN)CCC1=O              258
N#CC1CC(C[NH])CCC1=O             N#CC1CC(C[NH-])CCC1=O             136
N#CC1CC(CN)C[CH]C1=O             N#CC1CC(CN)C[CH-]C1=O             217
N#C[C]1CC(CO)CCC1=O              N#C[C-]1CC(CO)CCC1=O              253
N#CC1CC(C[O])CCC1=O              N#CC1CC(C[O-])CCC1=O              272
N#CC1CC(CO)C[CH]C1=O             N#CC1CC(CO)C[CH-]C1=O             221
N#C[C]1CC(Cc2ccccc2)CCC1=O       N#C[C-]1CC(Cc2ccccc2)CCC1=O       255
N#CC1CC(Cc2ccccc2)C[CH]C1=O      N#CC1CC(Cc2ccccc2)C[CH-]C1=O      217
N#C[C]1CC(O)CCC1=O               N#C[C-]1CC(O)CCC1=O               267
N#CC1CC([O])CCC1=O               N#CC1CC([O-])CCC1=O               288
N#CC1CC(O)C[CH]C1=O              N#CC1CC(O)C[CH-]C1=O              227
N#C[C]1CC([N+](=O)[O-])CCC1=O    N#C[C-]1CC([N+](=O)[O-])CCC1=O    300
N#CC1CC([N+](=O)[O-])C[CH]C1=O   N#CC1CC([N+](=O)[O-])C[CH-]C1=O   264